Computed conformers (isolated molecules, atoms numbered as in the SMILES, hydrogens last, ±0.4 kJ/mol)

**C[C@@]12N[C@@H](NN)C[C@@H]1CCCN2COc1ccccn1**

conformer: shape | energy above the lowest (kJ/mol)
1: N3-C4-N5-N6 -172°; C4-N5-N6-H27 -157°; C11-N12-C13-O14 61°; N12-C13-O14-C15 -179°; C13-O14-C15-C16 -178°; C1 on C2 axial; N3 on C2 equatorial; C7 on C8 axial; C13 on N12 equatorial | 0.0
2: N3-C4-N5-N6 -173°; C4-N5-N6-H27 -157°; C11-N12-C13-O14 66°; N12-C13-O14-C15 -99°; C13-O14-C15-C16 176°; C1 on C2 axial; N3 on C2 equatorial; C7 on C8 axial; C13 on N12 equatorial | 1.3
3: N3-C4-N5-N6 -169°; C4-N5-N6-H27 -85°; C11-N12-C13-O14 75°; N12-C13-O14-C15 176°; C13-O14-C15-C16 -176°; C1 on C2 equatorial; N3 on C2 axial; C7 on C8 equatorial; C13 on N12 axial | 6.7
4: N3-C4-N5-N6 -173°; C4-N5-N6-H27 -158°; C11-N12-C13-O14 -79°; N12-C13-O14-C15 178°; C13-O14-C15-C16 -177°; C1 on C2 axial; N3 on C2 equatorial; C7 on C8 axial; C13 on N12 equatorial | 9.5
5: N3-C4-N5-N6 -54°; C4-N5-N6-H27 -166°; C11-N12-C13-O14 75°; N12-C13-O14-C15 179°; C13-O14-C15-C16 -178°; C1 on C2 equatorial; N3 on C2 axial; C7 on C8 equatorial; C13 on N12 axial | 13.9

**C[C@@]12N[C@@H](NN)C[C@H]1CCCN2COc1ccccn1**

1: N3-C4-N5-N6 -61°; C4-N5-N6-H27 -168°; C11-N12-C13-O14 -130°; N12-C13-O14-C15 71°; C13-O14-C15-C16 -169°; C1 on C2 axial; N3 on C2 equatorial; C7 on C8 equatorial; C13 on N12 equatorial | 0.0
2: N3-C4-N5-N6 -170°; C4-N5-N6-H27 -157°; C11-N12-C13-O14 -79°; N12-C13-O14-C15 -74°; C13-O14-C15-C16 173°; C1 on C2 axial; N3 on C2 equatorial; C7 on C8 equatorial; C13 on N12 equatorial | 0.1
3: N3-C4-N5-N6 -170°; C4-N5-N6-H27 -156°; C11-N12-C13-O14 -78°; N12-C13-O14-C15 177°; C13-O14-C15-C16 -176°; C1 on C2 axial; N3 on C2 equatorial; C7 on C8 equatorial; C13 on N12 equatorial | 9.4
4: N3-C4-N5-N6 -165°; C4-N5-N6-H27 -74°; C11-N12-C13-O14 -79°; N12-C13-O14-C15 -73°; C13-O14-C15-C16 173°; C1 on C2 axial; N3 on C2 equatorial; C7 on C8 equatorial; C13 on N12 equatorial; hydrogen bond N3-H···N20 2.30 Å | 10.1
5: N3-C4-N5-N6 -175°; C4-N5-N6-H27 -158°; C11-N12-C13-O14 62°; N12-C13-O14-C15 -178°; C13-O14-C15-C16 177°; C1 on C2 axial; N3 on C2 equatorial; C7 on C8 equatorial; C13 on N12 equatorial | 11.9